## Conformers, computed (isolated molecules, atoms numbered as in the SMILES, hydrogens last, machine-learned potential, ±0.1 kcal/mol)

### C#C[C@H](C#N)CCC(C)=O

conformer: shape | ΔE (kcal/mol)
1: C2-C3-C6-C7 177°; C3-C6-C7-C8 65°; C6-C7-C8-C9 -172° | 0.00
2: C2-C3-C6-C7 178°; C3-C6-C7-C8 65°; C6-C7-C8-C9 -176° | 0.01
3: C2-C3-C6-C7 -57°; C3-C6-C7-C8 -66°; C6-C7-C8-C9 178° | 0.40
4: C2-C3-C6-C7 63°; C3-C6-C7-C8 -179°; C6-C7-C8-C9 -178° | 0.90
5: C2-C3-C6-C7 -178°; C3-C6-C7-C8 178°; C6-C7-C8-C9 178° | 1.53

### C#C[C@H](C#N)CS(C)(=O)=O

1: C2-C3-C6-S7 -167°; C3-C6-S7-C8 -84° | 0.00
2: C2-C3-C6-S7 -75°; C3-C6-S7-C8 82° | 0.74
3: C2-C3-C6-S7 -72°; C3-C6-S7-C8 -162° | 2.41
4: C2-C3-C6-S7 -157°; C3-C6-S7-C8 180° | 2.93
5: C2-C3-C6-S7 69°; C3-C6-S7-C8 85° | 3.23

### C#C[C@H](C#N)Cc1ccc(C#N)cc1

1: C2-C3-C6-C7 61°; C3-C6-C7-C8 -92° | 0.00
2: C2-C3-C6-C7 -173°; C3-C6-C7-C8 -90° | 0.07
3: C2-C3-C6-C7 -64°; C3-C6-C7-C8 -84° | 0.31

### C#C[C@H](C#N)Cc1cccs1

1: C2-C3-C6-C7 -174°; C3-C6-C7-C8 -88° | 0.00
2: C2-C3-C6-C7 -63°; C3-C6-C7-C8 96° | 0.31
3: C2-C3-C6-C7 61°; C3-C6-C7-C8 81° | 0.51
4: C2-C3-C6-C7 -173°; C3-C6-C7-C8 84° | 0.75
5: C2-C3-C6-C7 63°; C3-C6-C7-C8 -84° | 1.02

### C#CC[C@H](Br)C#N

conformer: shape; ΔE (kcal/mol)
1: C2-C3-C4-Br5 -175°; 0.00
2: C2-C3-C4-Br5 -65°; 0.25
3: C2-C3-C4-Br5 64°; 0.82

### C#CCC(C#N)C#N

1: C2-C3-C4-C5 -174°; 0.00
2: C2-C3-C4-C5 62°; 0.54